Electron affinities of radicals, computed (isolated molecules, 298.15 K, ±0.7 kcal/mol)

radical	anion	electron affinity (kcal/mol)
NCn1nnc2c(C=NO)cc(CCC3([N]O)CCC3)cc21	NCn1nnc2c(C=NO)cc(CCC3([N-]O)CCC3)cc21	30.9
NCn1nnc2c(C=NO)cc(CCC3(N[O])CCC3)cc21	NCn1nnc2c(C=NO)cc(CCC3(N[O-])CCC3)cc21	38.1
NCn1nnc2c(C=N[O])cc(CCC3(NO)CCC3)cc21	NCn1nnc2c(C=N[O-])cc(CCC3(NO)CCC3)cc21	51.5